Bond dissociation enthalpies, computed (gas phase, 298.15 K, some bonds left out, machine-learned potential, ±0.5 kcal/mol):

**COc1ccc(C(C)(C)C)nn1**

| bond | radicals formed | bond dissociation enthalpy (kcal/mol) |
| --- | --- | --- |
| C-O | methyl radical ([CH3]) + CC(C)(C)c1ccc([O])nn1 | 74.6 |
| C-O | methoxy radical (C[O]) + CC(C)(C)c1cc[c]nn1 | 105.0 |
| C-C | COc1cc[c]nn1 + tert-butyl radical (C[C](C)C) | 97.6 |
| C-H | [CH2]Oc1ccc(C(C)(C)C)nn1 + hydrogen atom ([H]) | 99.0 |
| C-H | COc1[c]cc(C(C)(C)C)nn1 + hydrogen atom ([H]) | 112.3 |
| C-H | COc1c[c]c(C(C)(C)C)nn1 + hydrogen atom ([H]) | 110.1 |
| C-H | [CH2]C(C)(C)c1ccc(OC)nn1 + hydrogen atom ([H]) | 101.9 |

**COc1ccc(C(C)C)nn1**

| bond | radicals formed | bond dissociation enthalpy (kcal/mol) |
| --- | --- | --- |
| C-O | methyl radical ([CH3]) + CC(C)c1ccc([O])nn1 | 74.8 |
| C-O | methoxy radical (C[O]) + CC(C)c1cc[c]nn1 | 104.9 |
| C-C | COc1cc[c]nn1 + isopropyl radical (C[CH]C) | 99.6 |
| C-C | C[CH]c1ccc(OC)nn1 + methyl radical ([CH3]) | 77.4 |
| C-H | [CH2]Oc1ccc(C(C)C)nn1 + hydrogen atom ([H]) | 98.9 |
| C-H | COc1[c]cc(C(C)C)nn1 + hydrogen atom ([H]) | 112.5 |
| C-H | COc1c[c]c(C(C)C)nn1 + hydrogen atom ([H]) | 110.6 |
| C-H | [CH2]C(C)c1ccc(OC)nn1 + hydrogen atom ([H]) | 101.5 |

**COc1ccc(C)nn1**

| bond | radicals formed | bond dissociation enthalpy (kcal/mol) |
| --- | --- | --- |
| C-O | methyl radical ([CH3]) + Cc1ccc([O])nn1 | 75.2 |
| C-O | methoxy radical (C[O]) + Cc1cc[c]nn1 | 105.0 |
| C-C | COc1cc[c]nn1 + methyl radical ([CH3]) | 102.0 |
| C-H | [CH2]Oc1ccc(C)nn1 + hydrogen atom ([H]) | 98.9 |
| C-H | COc1[c]cc(C)nn1 + hydrogen atom ([H]) | 112.5 |
| C-H | COc1c[c]c(C)nn1 + hydrogen atom ([H]) | 110.9 |
| C-H | [CH2]c1ccc(OC)nn1 + hydrogen atom ([H]) | 91.5 |

**COc1ccc(CN)nn1**

| bond | radicals formed | bond dissociation enthalpy (kcal/mol) |
| --- | --- | --- |
| C-O | methyl radical ([CH3]) + NCc1ccc([O])nn1 | 75.1 |
| C-O | methoxy radical (C[O]) + NCc1cc[c]nn1 | 105.1 |
| C-C | COc1cc[c]nn1 + [CH2]N | 94.4 |
| C-N | [CH2]c1ccc(OC)nn1 + amino radical ([NH2]) | 75.4 |
| C-H | [CH2]Oc1ccc(CN)nn1 + hydrogen atom ([H]) | 98.9 |
| C-H | COc1[c]cc(CN)nn1 + hydrogen atom ([H]) | 112.6 |
| C-H | COc1c[c]c(CN)nn1 + hydrogen atom ([H]) | 111.5 |
| C-H | COc1ccc([CH]N)nn1 + hydrogen atom ([H]) | 77.5 |
| N-H | COc1ccc(C[NH])nn1 + hydrogen atom ([H]) | 99.9 |